## Tautomers, calculated (isolated molecules, 298.15 K, ±1.7 kJ/mol)

| tautomer A | tautomer B | ΔH (A to B) (kJ/mol) | ΔG (A to B) (kJ/mol) | B at equilibrium (%) |
| --- | --- | --- | --- | --- |
| C=C(O)C=C(O)C=[N+]=[N-] | CC(=O)CC(=O)C=[N+]=[N-] | -83 | -87 | >99 |
| C=C(O)CC(=O)C=[N+]=[N-] | CC(=O)CC(=O)C=[N+]=[N-] | -47 | -53 | >99 |
| CC(O)=CC(=O)C=[N+]=[N-] | CC(=O)CC(=O)C=[N+]=[N-] | 15 | 10 | 2 |
| CC(=O)C=C(O)C=[N+]=[N-] | CC(=O)CC(=O)C=[N+]=[N-] | 3 | -1 | 61 |
| CC(C)C=C(O)C=[N+]=[N-] | CC(C)CC(=O)C=[N+]=[N-] | -68 | -68 | >99 |